**Conformers, computed (isolated molecules, atoms numbered as in the SMILES, hydrogens last, from a machine-learned potential, ±0.4 kJ/mol)**

**OB(O)C[C@H]1CCCS1**

conformer: shape, energy above the lowest (kJ/mol)
1: H10-O1-B2-O3 178°; O1-B2-O3-H11 179°; O1-B2-C4-C5 -40°; B2-C4-C5-C6 -56°, 0.00
2: H10-O1-B2-O3 -1°; O1-B2-O3-H11 1°; O1-B2-C4-C5 17°; B2-C4-C5-C6 67°, 13.92
3: H10-O1-B2-O3 -180°; O1-B2-O3-H11 -180°; O1-B2-C4-C5 14°; B2-C4-C5-C6 69°, 14.84
4: H10-O1-B2-O3 -3°; O1-B2-O3-H11 4°; O1-B2-C4-C5 -127°; B2-C4-C5-C6 -74°, 15.77
5: H10-O1-B2-O3 2°; O1-B2-O3-H11 -1°; O1-B2-C4-C5 -166°; B2-C4-C5-C6 71°, 16.04

**OB(O)CC[C@H]1CC[C@@H]2CCSC[C@@H]2C1**

1: H16-O1-B2-O3 179°; O1-B2-O3-H17 1°; O1-B2-C4-C5 29°; B2-C4-C5-C6 63°; C4-C5-C6-C7 65°; C5 on C6 equatorial; C10 on C9 equatorial; C13 on C14 axial; C8 on C9 axial; C15 on C14 equatorial, 0.00
2: H16-O1-B2-O3 180°; O1-B2-O3-H17 0°; O1-B2-C4-C5 -148°; B2-C4-C5-C6 81°; C4-C5-C6-C7 178°; C5 on C6 equatorial; C10 on C9 equatorial; C13 on C14 axial; C8 on C9 axial; C15 on C14 equatorial, 0.71
3: H16-O1-B2-O3 -180°; O1-B2-O3-H17 180°; O1-B2-C4-C5 -3°; B2-C4-C5-C6 -178°; C4-C5-C6-C7 170°; C5 on C6 equatorial; C10 on C9 equatorial; C13 on C14 axial; C8 on C9 axial; C15 on C14 equatorial, 7.35
4: H16-O1-B2-O3 0°; O1-B2-O3-H17 0°; O1-B2-C4-C5 -65°; B2-C4-C5-C6 -53°; C4-C5-C6-C7 177°; C5 on C6 equatorial; C10 on C9 equatorial; C13 on C14 axial; C8 on C9 axial; C15 on C14 equatorial, 10.10
5: H16-O1-B2-O3 0°; O1-B2-O3-H17 0°; O1-B2-C4-C5 6°; B2-C4-C5-C6 176°; C4-C5-C6-C7 65°; C5 on C6 equatorial; C10 on C9 equatorial; C13 on C14 axial; C8 on C9 axial; C15 on C14 equatorial, 11.27

**OB(O)CCO[C@]1(N(Cc2ccccn2)c2nnns2)CCO1**

1: H24-O1-B2-O3 0°; O1-B2-O3-H25 -179°; O1-B2-C4-C5 142°; B2-C4-C5-O6 51°; C4-C5-O6-C7 154°; hydrogen bond O3-H···O6 2.00 Å, 0.00
2: H24-O1-B2-O3 -180°; O1-B2-O3-H25 -176°; O1-B2-C4-C5 -171°; B2-C4-C5-O6 -43°; C4-C5-O6-C7 -74°; hydrogen bond O3-H···O6 1.97 Å, 3.02
3: H24-O1-B2-O3 174°; O1-B2-O3-H25 178°; O1-B2-C4-C5 -15°; B2-C4-C5-O6 60°; C4-C5-O6-C7 -178°; hydrogen bond O1-H···O6 2.24 Å; hydrogen bond O1-H···N17 2.25 Å, 5.44
4: H24-O1-B2-O3 179°; O1-B2-O3-H25 179°; O1-B2-C4-C5 165°; B2-C4-C5-O6 178°; C4-C5-O6-C7 -176°, 6.56
5: H24-O1-B2-O3 -176°; O1-B2-O3-H25 4°; O1-B2-C4-C5 -121°; B2-C4-C5-O6 52°; C4-C5-O6-C7 77°; hydrogen bond O1-H···N15 1.89 Å, 12.33